# Conformers (computed, isolated molecules, atoms numbered as in the SMILES, hydrogens last, from a machine-learned potential, ±0.4 kJ/mol)

## CN(C)[C@@H]1[C@@H](C#N)[C@](C=O)(C(N)=O)[C@H](CO)[C@]1(S)OC[N+](=O)[O-]

conformer: shape | ΔE (kJ/mol)
1: C1-N2-C4-C5 -100°; C5-C8-C9-O10 122°; C5-C8-C11-N12 175°; C8-C11-N12-H33 18°; C8-C14-C15-O16 56°; hydrogen bond N12-H···O16 1.87 Å; hydrogen bond O16-H···O10 2.16 Å | 0.00
2: C1-N2-C4-C5 -154°; C5-C8-C9-O10 104°; C5-C8-C11-N12 -34°; C8-C11-N12-H33 -13°; C8-C14-C15-O16 170°; hydrogen bond N12-H···O23 2.11 Å | 10.51
3: C1-N2-C4-C5 39°; C5-C8-C9-O10 -179°; C5-C8-C11-N12 160°; C8-C11-N12-H33 179°; C8-C14-C15-O16 -57°; hydrogen bond N12-H···O10 1.98 Å; hydrogen bond O16-H···O13 1.98 Å | 20.27
4: C1-N2-C4-C5 -25°; C5-C8-C9-O10 101°; C5-C8-C11-N12 171°; C8-C11-N12-H33 176°; C8-C14-C15-O16 71°; hydrogen bond N12-H···O16 1.95 Å | 30.11
5: C1-N2-C4-C5 175°; C5-C8-C9-O10 113°; C5-C8-C11-N12 -40°; C8-C11-N12-H33 -172°; C8-C14-C15-O16 174°; hydrogen bond N12-H···O19 2.19 Å; hydrogen bond N12-H···O22 2.21 Å | 41.44

## CCOc1cc(NC(=O)N[C@@H]2CC[C@H]3CCO[C@@H]3C2)cnn1

1: C1-C2-O3-C4 80°; C2-O3-C4-C5 -179°; C5-C6-N7-C8 3°; C6-N7-C8-O9 1°; N7-C8-N10-C11 172°; N10 on C11 equatorial; C15 on C14 equatorial; O17 on C18 equatorial | 0.00
2: C1-C2-O3-C4 -80°; C2-O3-C4-C5 180°; C5-C6-N7-C8 6°; C6-N7-C8-O9 1°; N7-C8-N10-C11 173°; N10 on C11 equatorial; C15 on C14 equatorial; O17 on C18 equatorial | 0.04
3: C1-C2-O3-C4 80°; C2-O3-C4-C5 -178°; C5-C6-N7-C8 -3°; C6-N7-C8-O9 0°; N7-C8-N10-C11 -171°; N10 on C11 equatorial; C15 on C14 equatorial; O17 on C18 equatorial | 1.80
4: C1-C2-O3-C4 -80°; C2-O3-C4-C5 179°; C5-C6-N7-C8 -174°; C6-N7-C8-O9 1°; N7-C8-N10-C11 173°; N10 on C11 equatorial; C15 on C14 equatorial; O17 on C18 equatorial | 5.44
5: C1-C2-O3-C4 -180°; C2-O3-C4-C5 180°; C5-C6-N7-C8 0°; C6-N7-C8-O9 2°; N7-C8-N10-C11 20°; N10 on C11 equatorial; C15 on C14 equatorial; O17 on C18 equatorial | 6.07

## CCOc1cc(NC(=O)N[C@@H]2CC[C@H]3CCO[C@H]3C2)cnn1

1: C1-C2-O3-C4 179°; C2-O3-C4-C5 -179°; C5-C6-N7-C8 -18°; C6-N7-C8-O9 165°; N7-C8-N10-C11 -173°; N10 on C11 equatorial; C15 on C14 equatorial; O17 on C18 axial | 0.00
2: C1-C2-O3-C4 179°; C2-O3-C4-C5 -179°; C5-C6-N7-C8 -18°; C6-N7-C8-O9 164°; N7-C8-N10-C11 -172°; N10 on C11 equatorial; C15 on C14 equatorial; O17 on C18 axial | 1.85
3: C1-C2-O3-C4 80°; C2-O3-C4-C5 -179°; C5-C6-N7-C8 170°; C6-N7-C8-O9 1°; N7-C8-N10-C11 -172°; N10 on C11 equatorial; C15 on C14 equatorial; O17 on C18 axial | 4.67
4: C1-C2-O3-C4 -80°; C2-O3-C4-C5 179°; C5-C6-N7-C8 150°; C6-N7-C8-O9 173°; N7-C8-N10-C11 -173°; N10 on C11 equatorial; C15 on C14 equatorial; O17 on C18 axial | 6.71
5: C1-C2-O3-C4 -180°; C2-O3-C4-C5 180°; C5-C6-N7-C8 -5°; C6-N7-C8-O9 -138°; N7-C8-N10-C11 41°; N10 on C11 equatorial; C15 on C14 equatorial; O17 on C18 axial | 7.58

## COCCC[C@@H](Cl)C(C)C

1: C1-O2-C3-C4 179°; O2-C3-C4-C5 52°; C3-C4-C5-C6 52°; C4-C5-C6-Cl7 60°; C5-C6-C8-C9 -61° | 0.00
2: C1-O2-C3-C4 -180°; O2-C3-C4-C5 -62°; C3-C4-C5-C6 177°; C4-C5-C6-Cl7 67°; C5-C6-C8-C9 -60° | 0.26
3: C1-O2-C3-C4 -179°; O2-C3-C4-C5 64°; C3-C4-C5-C6 179°; C4-C5-C6-Cl7 -68°; C5-C6-C8-C9 175° | 1.87
4: C1-O2-C3-C4 -179°; O2-C3-C4-C5 -54°; C3-C4-C5-C6 -55°; C4-C5-C6-Cl7 179°; C5-C6-C8-C9 -58° | 4.59
5: C1-O2-C3-C4 67°; O2-C3-C4-C5 54°; C3-C4-C5-C6 -179°; C4-C5-C6-Cl7 66°; C5-C6-C8-C9 -61° | 5.06

## CC(=O)c1cn(C#Cc2ccnnn2)nn1

conformer: shape; ΔE (kJ/mol)
1: C1-C2-C4-C5 -180°; 0.00
2: C1-C2-C4-C5 -179°; 6.05
3: C1-C2-C4-C5 0°; 16.78

## Cc1ccc([C@@H](N[N+](=O)[O-])C(=O)O)cc1

conformer: shape | ΔE (kJ/mol)
1: C4-C5-C6-N7 106°; C5-C6-N7-N8 175°; C6-N7-N8-O9 -158°; C5-C6-C11-O12 -95°; C6-C11-O13-H23 -178° | 0.00
2: C4-C5-C6-N7 116°; C5-C6-N7-N8 -165°; C6-N7-N8-O9 160°; C5-C6-C11-O12 -86°; C6-C11-O13-H23 -177° | 6.40
3: C4-C5-C6-N7 -54°; C5-C6-N7-N8 -167°; C6-N7-N8-O9 160°; C5-C6-C11-O12 88°; C6-C11-O13-H23 178° | 9.12
4: C4-C5-C6-N7 128°; C5-C6-N7-N8 -58°; C6-N7-N8-O9 153°; C5-C6-C11-O12 89°; C6-C11-O13-H23 177° | 10.77
5: C4-C5-C6-N7 -45°; C5-C6-N7-N8 -87°; C6-N7-N8-O9 -161°; C5-C6-C11-O12 -143°; C6-C11-O13-H23 -10° | 12.43